Calculated bond dissociation enthalpies of CC1CCC(=O)C(C=O)C1 (isolated molecules, 298.15 K, ±0.5 kcal/mol)

bond  radicals formed                               bond dissociation enthalpy (kcal/mol)
C-C   methyl radical ([CH3]) + O=CC1C[CH]CCC1=O     89.6
C-C   CC1C[CH]C(=O)CC1 + formyl radical ([CH]=O)    73.4
C-H   [CH2]C1CCC(=O)C(C=O)C1 + hydrogen atom ([H])  102.1
C-H   C[C]1CCC(=O)C(C=O)C1 + hydrogen atom ([H])    97.2
C-H   CC1[CH]CC(=O)C(C=O)C1 + hydrogen atom ([H])   99.1
C-H   CC1C[CH]C(=O)C(C=O)C1 + hydrogen atom ([H])   89.8
C-H   CC1CCC(=O)[C](C=O)C1 + hydrogen atom ([H])    84.8
C-H   CC1CCC(=O)C([C]=O)C1 + hydrogen atom ([H])    89.2
C-H   CC1[CH]C(C=O)C(=O)CC1 + hydrogen atom ([H])   98.8